# Interaction energies, calculated (isolated molecules, molecules kept rigid in the shapes that they have in contact, zero with the same shapes far apart, machine-learned potential, ±0.004 eV)

## O=CCCF and CN, C···N

| distance (Å) | interaction energy (eV) |
| --- | --- |
| 2.56 | -0.112 |
| 2.76 | -0.183 |
| 2.96 | -0.200 |
| 3.16 | -0.191 |
| 3.36 | -0.170 |
| 3.66 | -0.136 |
| 3.96 | -0.105 |
| 4.46 | -0.069 |
| 4.96 | -0.046 |
| 5.96 | -0.023 |
| 6.96 | -0.013 |
| 8.96 | -0.006 |

## CO/C=C/Cl and CC(N)=O, O···H

| distance (Å) | interaction energy (eV) |
| --- | --- |
| 1.63 | -0.083 |
| 1.83 | -0.246 |
| 2.03 | -0.282 |
| 2.23 | -0.264 |
| 2.43 | -0.227 |
| 2.73 | -0.171 |
| 3.03 | -0.126 |
| 3.53 | -0.076 |
| 4.03 | -0.048 |
| 5.03 | -0.022 |
| 6.03 | -0.012 |
| 8.03 | -0.005 |

## OC=O and BrBr, O···Br

| distance (Å) | interaction energy (eV) |
| --- | --- |
| 2.33 | -0.072 |
| 2.53 | -0.193 |
| 2.73 | -0.220 |
| 2.93 | -0.205 |
| 3.13 | -0.175 |
| 3.43 | -0.126 |
| 3.73 | -0.087 |
| 4.23 | -0.045 |
| 4.73 | -0.023 |
| 5.73 | -0.005 |
| 6.73 | 0.000 |
| 8.73 | 0.000 |

## c1ccccc1 and C#N, C···C

| distance (Å) | interaction energy (eV) |
| --- | --- |
| 3.22 | -0.118 |
| 3.42 | -0.178 |
| 3.62 | -0.192 |
| 3.82 | -0.184 |
| 4.02 | -0.165 |
| 4.32 | -0.134 |
| 4.62 | -0.106 |
| 5.12 | -0.070 |
| 5.62 | -0.047 |
| 6.62 | -0.022 |
| 7.62 | -0.012 |
| 9.62 | -0.004 |

## C/C=C/COC and Oc1ccccc1, O···H

| distance (Å) | interaction energy (eV) |
| --- | --- |
| 1.44 | -0.233 |
| 1.64 | -0.439 |
| 1.84 | -0.484 |
| 2.04 | -0.461 |
| 2.24 | -0.412 |
| 2.54 | -0.332 |
| 2.84 | -0.261 |
| 3.34 | -0.174 |
| 3.84 | -0.116 |
| 4.84 | -0.053 |
| 5.84 | -0.025 |
| 7.84 | -0.008 |

## C#CC(C)C and ClC(Cl)Cl, C···Cl

| distance (Å) | interaction energy (eV) |
| --- | --- |
| 3.44 | -0.113 |
| 3.64 | -0.181 |
| 3.84 | -0.198 |
| 4.04 | -0.188 |
| 4.24 | -0.167 |
| 4.54 | -0.130 |
| 4.84 | -0.098 |
| 5.34 | -0.060 |
| 5.84 | -0.037 |
| 6.84 | -0.016 |
| 7.84 | -0.008 |
| 9.84 | -0.002 |